# Conformers, computed (isolated molecules, atoms numbered as in the SMILES, hydrogens last, machine-learned potential, ±0.1 kcal/mol)

## C=C(C)[C@H]1N[C@@H]1c1ccc(Cl)cc1

| conformer | shape | relative energy (kcal/mol) |
| --- | --- | --- |
| 1 | C1-C2-C4-N5 9°; N5-C6-C7-C8 167° | 0.00 |
| 2 | C1-C2-C4-N5 -99°; N5-C6-C7-C8 -16° | 1.02 |
| 3 | C1-C2-C4-N5 -112°; N5-C6-C7-C8 -129° | 3.05 |

## N#C[C@H](Cl)CCl

| conformer | shape | relative energy (kcal/mol) |
| --- | --- | --- |
| 1 | C2-C3-C5-Cl6 -65° | 0.00 |
| 2 | C2-C3-C5-Cl6 -172° | 0.59 |
| 3 | C2-C3-C5-Cl6 59° | 1.34 |

## CC[C@H]1C=C(CCl)C1

| conformer | shape | relative energy (kcal/mol) |
| --- | --- | --- |
| 1 | C1-C2-C3-C4 -172°; C4-C5-C6-Cl7 118° | 0.00 |
| 2 | C1-C2-C3-C4 -172°; C4-C5-C6-Cl7 -118° | 0.09 |
| 3 | C1-C2-C3-C4 -43°; C4-C5-C6-Cl7 120° | 0.85 |
| 4 | C1-C2-C3-C4 -44°; C4-C5-C6-Cl7 -118° | 1.03 |

## C[Si](C)(C)c1ccc([Si](C)(C)C)s1

| conformer | shape | relative energy (kcal/mol) |
| --- | --- | --- |
| 1 | C1-Si2-C5-C6 120°; C7-C8-Si9-C10 120° | 0.00 |
| 2 | C1-Si2-C5-C6 -131°; C7-C8-Si9-C10 -155° | 0.20 |